Proton affinities of CC(=O)c1c(C(=O)O)[nH]c(CCO)c1C=O, computed (gas phase, 298.15 K, ±3 kJ/mol):

ion formed,atom,proton affinity (kJ/mol)
CC(=[OH+])c1c(C(=O)O)[nH]c(CCO)c1C=O,O,931.9
CC(=O)c1c(C(=O)O)[nH]c(CCO)c1C=[OH+],O,904.0